Computed conformers of C/N=C(/C[S@](C)=O)SC (isolated molecules, atoms numbered as in the SMILES, hydrogens last, ±0.4 kJ/mol)

{"conformer": "1", "shape": "N2-C3-C4-S5 89°; C3-C4-S5-C6 -173°; N2-C3-S8-C9 179°", "relative_energy_kj_per_mol": 0.0}
{"conformer": "2", "shape": "N2-C3-C4-S5 -87°; C3-C4-S5-C6 77°; N2-C3-S8-C9 60°", "relative_energy_kj_per_mol": 9.0}
{"conformer": "3", "shape": "N2-C3-C4-S5 -121°; C3-C4-S5-C6 158°; N2-C3-S8-C9 61°", "relative_energy_kj_per_mol": 12.6}
{"conformer": "4", "shape": "N2-C3-C4-S5 102°; C3-C4-S5-C6 97°; N2-C3-S8-C9 -59°", "relative_energy_kj_per_mol": 15.0}